**Geometry and vibrations (computed, gas phase, Å, at the energy minimum)**

**O=[N+]([O-])c1ccnc(-c2ccco2)n1, C8H5N3O3**

Vibrational wavenumbers, cm⁻¹: 26, 61, 99, 103, 162, 242, 254, 329, 395, 437, 457, 550, 566, 608, 669, 686, 761, 768, 773, 805, 853, 868, 880, 900, 902, 943, 1003, 1009, 1032, 1089, 1104, 1143, 1198, 1209, 1238, 1272, 1333, 1378, 1409, 1455, 1465, 1529, 1585, 1613, 1633, 1655, 3191, 3261, 3265, 3278, 3292
Zero-point energy: 3.517 eV
Entropy at 298.15 K (vibrations below 60 cm^-1 counted as 60): 433.2 J/(mol K)
Rotational constants (GHz): 1.694, 0.416, 0.334

19
O=[N+]([O-])c1ccnc(-c2ccco2)n1 C8H5N3O3
H 2.48 2.93 0.28
O 3.73 1.83 -1.48
C -1.21 -1.94 -0.51
H -2.80 -3.54 -0.48
H -3.83 -1.94 1.48
O -2.19 -0.75 1.11
C -1.13 -0.82 0.26
C 1.76 1.07 -0.55
H -0.51 -2.23 -1.27
N 0.87 0.11 -0.58
C -2.40 -2.62 -0.10
H 0.50 3.00 1.86
O 2.89 -0.02 -2.25
N -0.31 1.24 1.16
N 2.89 0.94 -1.52
C -0.15 0.24 0.29
C 0.63 2.19 1.15
C 1.72 2.17 0.29
C -2.94 -1.85 0.88

**O=[N+]([O-])c1ccncn1, C4H3N3O2**

Vibrational wavenumbers, cm⁻¹: 27, 159, 251, 376, 394, 466, 526, 669, 703, 720, 797, 871, 877, 985, 1007, 1024, 1079, 1169, 1186, 1235, 1333, 1378, 1418, 1489, 1599, 1612, 1654, 3195, 3210, 3256
Zero-point energy: 2.149 eV
Entropy at 298.15 K (vibrations below 60 cm^-1 counted as 60): 347.1 J/(mol K)
Rotational constants (GHz): 4.263, 1.331, 1.015

12
O=[N+]([O-])c1ccncn1 C4H3N3O2
O 2.01 1.43 1.35
C -1.17 0.63 -1.07
C -0.10 1.01 -0.27
N 0.13 -1.29 0.35
H -1.71 1.36 -1.65
C -0.92 -1.53 -0.45
O 2.17 -0.67 1.90
N 1.66 0.26 1.30
C 0.50 -0.03 0.41
H 0.25 2.02 -0.19
N -1.59 -0.63 -1.17
H -1.25 -2.56 -0.51